# Calculated geometry (gas phase, Å, at the energy minimum)

## NS(=O)(=O)c1nnoc1/N=C\[C@@H]1CNc2oncc2C1, C9H10N6O4S

Rotational constants (GHz): 0.494, 0.340, 0.329

30
C9H10N6O4S
N -1.37 1.82 2.71
S -1.71 0.29 2.30
O -2.94 -0.04 2.93
O -0.54 -0.50 2.49
C -1.97 0.31 0.57
N -2.63 1.32 -0.07
N -2.74 1.11 -1.29
O -2.10 -0.19 -1.56
C -1.64 -0.61 -0.39
N -1.15 -1.89 -0.28
C -0.01 -2.32 -0.65
C 1.20 -1.66 -1.24
C 2.25 -1.47 -0.12
N 1.92 -0.42 0.84
C 1.35 0.66 0.23
O 1.12 1.78 0.93
N 0.53 2.72 0.05
C 0.46 2.12 -1.11
C 0.97 0.80 -1.07
C 1.00 -0.35 -2.02
H -0.55 2.19 2.24
H -2.17 2.42 2.67
H 0.13 -3.38 -0.45
H 1.61 -2.41 -1.92
H 2.40 -2.40 0.43
H 3.20 -1.21 -0.60
H 1.41 -0.72 1.66
H 0.03 2.66 -1.94
H 0.09 -0.39 -2.62
H 1.84 -0.25 -2.72

## CCCCCOOC, C6H14O2

Rotational constants (GHz): 3.342, 0.912, 0.794

22
C6H14O2
C -1.00 0.29 -2.94
C -0.98 -0.55 -1.67
C -0.78 0.28 -0.41
C -0.76 -0.57 0.85
C -0.51 0.24 2.11
O 0.75 0.89 2.12
O 1.73 -0.17 2.32
C 2.71 0.05 1.33
H -1.16 -0.32 -3.82
H -1.79 1.04 -2.89
H -0.06 0.82 -3.06
H -1.92 -1.11 -1.59
H -0.19 -1.30 -1.74
H -1.58 1.02 -0.34
H 0.15 0.84 -0.49
H -1.72 -1.08 0.96
H 0.00 -1.34 0.78
H -0.60 -0.38 3.00
H -1.22 1.07 2.19
H 2.31 -0.08 0.33
H 3.48 -0.69 1.53
H 3.14 1.05 1.43

## S=C(Cc1ccco1)c1cccs1, C10H8OS2

Rotational constants (GHz): 0.956, 0.477, 0.360

21
C10H8OS2
S 1.67 -1.15 2.63
C 1.17 -0.88 1.10
C 0.13 -1.78 0.46
C -1.18 -1.08 0.32
C -2.03 -0.52 1.22
C -3.12 0.04 0.47
C -2.84 -0.23 -0.83
O -1.66 -0.91 -0.94
C 1.66 0.22 0.31
C 1.33 0.55 -0.99
C 2.01 1.70 -1.46
C 2.84 2.22 -0.51
S 2.81 1.33 0.95
H 0.03 -2.67 1.07
H 0.46 -2.08 -0.54
H -1.90 -0.50 2.29
H -3.98 0.56 0.84
H -3.35 -0.02 -1.75
H 0.61 -0.00 -1.58
H 1.89 2.11 -2.45
H 3.48 3.08 -0.60

## C=C(S)[C@@]1(N)S[C@@H]1N(C)C, C6H12N2S2

Rotational constants (GHz): 1.426, 0.759, 0.584

22
C6H12N2S2
C -2.38 -1.99 -1.16
C -1.39 -1.14 -1.37
S -0.29 -1.36 -2.74
C -1.03 -0.00 -0.46
N -0.90 1.24 -1.12
S -1.76 -0.04 1.26
C -0.06 -0.26 0.64
N 0.89 0.77 0.94
C 2.07 0.59 0.09
C 1.25 0.77 2.34
H -2.99 -1.91 -0.27
H -2.58 -2.79 -1.86
H 0.02 -0.07 -2.86
H -1.80 1.58 -1.45
H -0.49 1.92 -0.49
H 0.30 -1.28 0.73
H 2.76 1.41 0.28
H 2.58 -0.36 0.30
H 1.77 0.61 -0.95
H 1.95 1.58 2.53
H 1.72 -0.18 2.65
H 0.36 0.93 2.95